# Tautomeric equilibria, calculated (isolated molecules, 298.15 K, ±1.4 to 4 kJ/mol)

{"tautomer_a": "N=c1cccc(C(F)(F)F)[nH]1", "tautomer_b": "Nc1cccc(C(F)(F)F)n1", "delta_h_a_to_b_kj_per_mol": -67, "delta_g_a_to_b_kj_per_mol": -67, "b_at_equilibrium": ">99"}
{"tautomer_a": "O=[N+]([O-])c1cccc(C(O)=NCC2CC2)c1", "tautomer_b": "O=C(NCC1CC1)c1cccc([N+](=O)[O-])c1", "delta_h_a_to_b_kj_per_mol": -56, "delta_g_a_to_b_kj_per_mol": -58, "b_at_equilibrium": ">99"}
{"tautomer_a": "NC(=O)c1cccc(NC(O)=CC(=O)O)c1", "tautomer_b": "NC(=O)c1cccc(NC(=O)CC(=O)O)c1", "delta_h_a_to_b_kj_per_mol": -35, "delta_g_a_to_b_kj_per_mol": -39, "b_at_equilibrium": ">99"}
{"tautomer_a": "NC(=O)c1cccc(N=C(O)CC(=O)O)c1", "tautomer_b": "NC(=O)c1cccc(NC(=O)CC(=O)O)c1", "delta_h_a_to_b_kj_per_mol": -49, "delta_g_a_to_b_kj_per_mol": -53, "b_at_equilibrium": ">99"}
{"tautomer_a": "N=C(O)c1cccc(NC(O)=CC(=O)O)c1", "tautomer_b": "NC(=O)c1cccc(NC(=O)CC(=O)O)c1", "delta_h_a_to_b_kj_per_mol": -88, "delta_g_a_to_b_kj_per_mol": -93, "b_at_equilibrium": ">99"}
{"tautomer_a": "N=C(O)c1cccc(N=C(O)C=C(O)O)c1", "tautomer_b": "NC(=O)c1cccc(NC(=O)CC(=O)O)c1", "delta_h_a_to_b_kj_per_mol": -144, "delta_g_a_to_b_kj_per_mol": -150, "b_at_equilibrium": ">99"}
{"tautomer_a": "CC(=O)C1C=CC(=Cc2ccccc2)S1", "tautomer_b": "CC(=O)c1ccc(Cc2ccccc2)s1", "delta_h_a_to_b_kj_per_mol": -62, "delta_g_a_to_b_kj_per_mol": -63, "b_at_equilibrium": ">99"}
{"tautomer_a": "CC(O)=c1ccc(=Cc2ccccc2)s1", "tautomer_b": "CC(=O)c1ccc(Cc2ccccc2)s1", "delta_h_a_to_b_kj_per_mol": -71, "delta_g_a_to_b_kj_per_mol": -72, "b_at_equilibrium": ">99"}
{"tautomer_a": "C=C(O)c1ccc(Cc2ccccc2)s1", "tautomer_b": "CC(=O)c1ccc(Cc2ccccc2)s1", "delta_h_a_to_b_kj_per_mol": -56, "delta_g_a_to_b_kj_per_mol": -58, "b_at_equilibrium": ">99"}
{"tautomer_a": "C=C(O)C1C=CC(=Cc2ccccc2)S1", "tautomer_b": "CC(=O)c1ccc(Cc2ccccc2)s1", "delta_h_a_to_b_kj_per_mol": -107, "delta_g_a_to_b_kj_per_mol": -110, "b_at_equilibrium": ">99"}
{"tautomer_a": "CC(O)=CC1N=C(O)C1c1ccccc1", "tautomer_b": "CC(=O)CC1NC(=O)C1c1ccccc1", "delta_h_a_to_b_kj_per_mol": -97, "delta_g_a_to_b_kj_per_mol": -98, "b_at_equilibrium": ">99"}
{"tautomer_a": "C=C(O)CC1N=C(O)C1c1ccccc1", "tautomer_b": "CC(=O)CC1NC(=O)C1c1ccccc1", "delta_h_a_to_b_kj_per_mol": -110, "delta_g_a_to_b_kj_per_mol": -112, "b_at_equilibrium": ">99"}
{"tautomer_a": "CC(=O)CC1N=C(O)C1c1ccccc1", "tautomer_b": "CC(=O)CC1NC(=O)C1c1ccccc1", "delta_h_a_to_b_kj_per_mol": -62, "delta_g_a_to_b_kj_per_mol": -63, "b_at_equilibrium": ">99"}
{"tautomer_a": "CC(=O)CC1NC(O)=C1c1ccccc1", "tautomer_b": "CC(=O)CC1NC(=O)C1c1ccccc1", "delta_h_a_to_b_kj_per_mol": -106, "delta_g_a_to_b_kj_per_mol": -106, "b_at_equilibrium": ">99"}
{"tautomer_a": "C#CCC(O)=NCBr", "tautomer_b": "C#CCC(=O)NCBr", "delta_h_a_to_b_kj_per_mol": -65, "delta_g_a_to_b_kj_per_mol": -67, "b_at_equilibrium": ">99"}
{"tautomer_a": "C#CC=C(O)NCBr", "tautomer_b": "C#CCC(=O)NCBr", "delta_h_a_to_b_kj_per_mol": -62, "delta_g_a_to_b_kj_per_mol": -64, "b_at_equilibrium": ">99"}
{"tautomer_a": "CC=CC=CC=O", "tautomer_b": "C=CC=CCC=O", "delta_h_a_to_b_kj_per_mol": 29, "delta_g_a_to_b_kj_per_mol": 27, "b_at_equilibrium": "<1"}
{"tautomer_a": "C=CC=CC=CO", "tautomer_b": "C=CC=CCC=O", "delta_h_a_to_b_kj_per_mol": -11, "delta_g_a_to_b_kj_per_mol": -14, "b_at_equilibrium": ">99"}
{"tautomer_a": "CCc1c(CCn2cncc2C)[nH]cc(NCc2cn[nH]c2)c1=N", "tautomer_b": "CCc1c(CCn2cncc2C)ncc(NCc2cn[nH]c2)c1N", "delta_h_a_to_b_kj_per_mol": -86, "delta_g_a_to_b_kj_per_mol": -79, "b_at_equilibrium": ">99"}
{"tautomer_a": "CCC1C(=N)C(NCc2cn[nH]c2)=CN=C1CCn1cncc1C", "tautomer_b": "CCc1c(CCn2cncc2C)ncc(NCc2cn[nH]c2)c1N", "delta_h_a_to_b_kj_per_mol": -125, "delta_g_a_to_b_kj_per_mol": -117, "b_at_equilibrium": ">99"}
{"tautomer_a": "CCC1=C(N)C(NCc2cn[nH]c2)C=NC1=CCn1cncc1C", "tautomer_b": "CCc1c(CCn2cncc2C)ncc(NCc2cn[nH]c2)c1N", "delta_h_a_to_b_kj_per_mol": -153, "delta_g_a_to_b_kj_per_mol": -147, "b_at_equilibrium": ">99"}
{"tautomer_a": "CCC1C(=N)C(NCc2cn[nH]c2)=CNC1=CCn1cncc1C", "tautomer_b": "CCc1c(CCn2cncc2C)ncc(NCc2cn[nH]c2)c1N", "delta_h_a_to_b_kj_per_mol": -134, "delta_g_a_to_b_kj_per_mol": -132, "b_at_equilibrium": ">99"}